Calculated electron affinities of radicals (isolated molecules, 298.15 K, ±1.9 kJ/mol)

| radical | anion | electron affinity (kJ/mol) |
| --- | --- | --- |
| CO[CH]C(=O)OCO | CO[CH-]C(=O)OCO | 165.1 |
| COC(=O)O[CH]C=O | COC(=O)O[CH-]C=O | 188.5 |